Calculated geometry and vibrations (isolated molecules, Å, at the energy minimum)

CN1CCC(Br)CC1, C6H12BrN

Frequencies (harmonic, cm-1): 92, 195, 229, 235, 260, 269, 368, 385, 430, 491, 546, 735, 798, 830, 896, 938, 1000, 1020, 1047, 1095, 1103, 1142, 1157, 1179, 1179, 1228, 1230, 1301, 1319, 1329, 1333, 1380, 1380, 1393, 1416, 1461, 1480, 1495, 1496, 1498, 1513, 1513, 2899, 2904, 2943, 3056, 3057, 3077, 3078, 3080, 3085, 3111, 3117, 3125
Zero-point energy: 4.830 eV
Entropy at 298.15 K (vibrations below 60 cm^-1 counted as 60): 376.6 J/(mol K)
Rotational constants (GHz): 4.454, 0.613, 0.558

20
C6H12BrN
H -2.122 0.345 -0.775
H 1.376 -2.403 -0.294
C -0.249 -0.712 1.000
H -0.619 1.283 1.702
H 0.034 -1.074 1.989
H -2.054 0.254 1.678
H 2.114 -1.843 1.220
H 0.343 2.117 -0.550
H 0.097 -0.732 -1.637
C -0.220 1.320 -1.035
H -0.468 1.644 -2.045
C -1.479 1.043 -0.241
N 0.963 -0.392 0.262
H 2.753 -1.283 -0.328
H -0.806 -1.526 0.501
C 0.632 0.059 -1.081
C -1.145 0.512 1.137
Br -2.554 2.670 -0.097
C 1.843 -1.543 0.210
H 1.560 0.260 -1.616

C=Cc1cc2cccc(C(=O)O)c2[nH]1, C11H9NO2

Frequencies (harmonic, cm-1): 65, 79, 122, 129, 155, 222, 265, 306, 343, 399, 408, 464, 546, 552, 570, 579, 594, 611, 636, 662, 735, 748, 761, 765, 805, 835, 884, 912, 934, 983, 988, 993, 1008, 1051, 1080, 1149, 1166, 1204, 1230, 1253, 1317, 1325, 1350, 1385, 1417, 1439, 1465, 1484, 1529, 1571, 1638, 1656, 1688, 1762, 3154, 3181, 3186, 3202, 3219, 3247, 3250, 3646, 3778
Zero-point energy: 4.840 eV
Entropy at 298.15 K (vibrations below 60 cm^-1 counted as 60): 440.6 J/(mol K)
Rotational constants (GHz): 1.071, 0.579, 0.376

23
C11H9NO2
C 0.449 2.629 -0.693
C 0.785 2.231 -1.992
C -0.128 -1.883 -0.175
C 0.082 1.694 0.271
N -0.253 -0.760 0.619
H -0.525 -0.712 1.586
C -0.786 -3.533 1.552
H -0.483 3.467 2.829
O -0.608 1.247 2.496
O -0.223 3.369 1.905
C 0.401 -0.071 -1.417
C -0.390 -3.221 0.312
C 0.764 0.893 -2.361
H 0.449 -2.159 -2.260
H 0.472 3.674 -0.424
H 1.064 2.982 -2.716
H -0.959 -4.560 1.835
C -0.281 2.051 1.646
C 0.272 -1.495 -1.432
C 0.062 0.346 -0.108
H -0.949 -2.782 2.313
H -0.243 -4.007 -0.416
H 1.027 0.601 -3.369

C[C@]12CCC[C@H]1[C@H](/C=N/O)N[C@@H]2CCc1coc(CN)n1, C15H24N4O2

Frequencies (harmonic, cm-1): 15, 23, 39, 42, 57, 78, 93, 122, 146, 171, 194, 204, 218, 232, 251, 270, 279, 301, 307, 335, 346, 377, 389, 396, 433, 458, 470, 505, 534, 559, 604, 611, 640, 662, 682, 723, 759, 770, 789, 846, 852, 860, 869, 899, 922, 934, 943, 956, 959, 961, 974, 992, 1006, 1015, 1025, 1042, 1061, 1066, 1076, 1087, 1117, 1126, 1130, 1148, 1158, 1169, 1171, 1200, 1205, 1227, 1237, 1244, 1256, 1267, 1276, 1287, 1297, 1306, 1317, 1324, 1336, 1344, 1351, 1365, 1373, 1377, 1382, 1394, 1408, 1416, 1431, 1454, 1472, 1474, 1483, 1489, 1496, 1504, 1507, 1509, 1512, 1634, 1645, 1661, 1703, 2895, 2963, 2991, 3024, 3027, 3029, 3037, 3038, 3041, 3058, 3074, 3082, 3090, 3090, 3097, 3103, 3111, 3122, 3125, 3296, 3497, 3511, 3599, 3846
Zero-point energy: 10.623 eV
Entropy at 298.15 K (vibrations below 60 cm^-1 counted as 60): 616.1 J/(mol K)
Rotational constants (GHz): 0.384, 0.210, 0.149

45
C15H24N4O2
C -3.358 -1.593 -0.886
C 2.053 3.016 1.127
C -1.202 -1.975 0.168
H -3.076 -1.764 1.293
C 0.568 -0.368 -2.686
H 0.486 0.799 -0.171
H 1.892 3.871 -0.761
O 2.818 2.831 2.226
C -0.407 -0.430 -1.563
H 4.562 3.552 0.408
N 0.324 0.374 -3.691
O 1.347 0.261 -4.649
H -3.389 -0.504 -0.804
H 2.564 4.950 0.464
C 2.088 1.971 3.005
C -1.010 -1.833 -1.373
H 4.240 4.071 -1.099
H -1.127 1.334 2.624
H -0.099 0.665 3.878
C 2.581 3.924 0.077
H -2.562 -3.056 -2.252
H 1.474 -0.968 -2.633
C -2.395 -2.006 -2.001
H -4.378 -1.938 -1.050
C -0.367 -3.116 0.731
C -0.188 0.804 2.799
N 0.241 -0.180 -0.281
H -2.511 -1.426 -2.917
H 1.050 0.862 -5.336
N 0.933 2.373 1.149
H -1.641 0.073 0.653
H -0.301 -2.578 -1.739
C -2.711 -2.198 0.360
H 0.697 -2.916 0.607
H -0.951 -1.180 2.731
H -2.921 -3.270 0.394
H 0.718 -1.064 2.187
H -0.604 -4.040 0.201
H -0.568 -3.282 1.790
H -1.215 0.286 -1.772
C -0.259 -0.579 2.136
H 2.522 1.681 3.943
N 3.902 3.475 -0.355
C -0.758 -0.591 0.701
C 0.937 1.681 2.364

C[C@]12CCC[C@@H]1[C@H](/C=N/O)N[C@H]2CCc1coc(CN)n1, C15H24N4O2

Frequencies (harmonic, cm-1): 13, 23, 29, 49, 65, 76, 113, 116, 135, 146, 167, 192, 208, 233, 255, 257, 279, 301, 310, 323, 359, 382, 391, 406, 430, 452, 464, 517, 551, 577, 614, 648, 662, 682, 719, 742, 762, 768, 776, 778, 791, 845, 877, 884, 902, 904, 905, 950, 959, 965, 971, 976, 983, 994, 1004, 1015, 1034, 1055, 1061, 1078, 1105, 1125, 1131, 1158, 1167, 1172, 1183, 1189, 1208, 1226, 1232, 1241, 1257, 1264, 1276, 1282, 1295, 1306, 1319, 1334, 1345, 1351, 1361, 1367, 1370, 1373, 1379, 1407, 1410, 1413, 1417, 1437, 1475, 1479, 1485, 1485, 1492, 1496, 1514, 1517, 1525, 1618, 1646, 1667, 1705, 2988, 3008, 3032, 3037, 3044, 3052, 3054, 3059, 3069, 3073, 3083, 3093, 3101, 3106, 3111, 3114, 3120, 3136, 3140, 3294, 3502, 3553, 3589, 3844
Zero-point energy: 10.634 eV
Entropy at 298.15 K (vibrations below 60 cm^-1 counted as 60): 618.3 J/(mol K)
Rotational constants (GHz): 0.453, 0.167, 0.150

45
C15H24N4O2
C -0.826 0.981 -1.335
C 1.422 1.969 -1.836
H -0.268 2.083 -3.097
H -2.447 -1.259 -0.959
H -0.710 -4.405 0.195
C -2.572 0.128 1.083
C 0.188 1.367 -2.411
H 0.582 0.398 0.152
N 3.575 4.063 1.433
H -3.584 -1.179 2.533
C -3.525 -1.051 1.453
N 1.394 3.162 -1.109
H -1.023 -2.850 -1.767
H 0.358 -1.600 1.683
C -0.535 -1.026 1.919
H -2.428 0.813 1.918
C 3.172 4.464 0.087
H -2.988 0.698 0.251
C -2.945 -2.335 0.780
H -0.226 -0.131 2.463
C -1.897 -1.739 -0.142
H 0.460 0.479 -2.980
O 3.483 2.405 -1.169
H 3.180 0.663 -2.287
H -1.118 1.874 -0.778
H 2.786 3.662 1.922
H 1.137 -1.518 -0.785
N 0.199 -1.273 -1.071
C -1.290 -0.588 0.660
H 4.037 4.899 -0.413
C 2.620 3.363 -0.752
H -1.721 0.592 -1.827
C -0.704 -2.412 -0.815
H -4.537 -0.852 1.104
H 2.406 5.231 0.159
C -0.274 -0.050 -0.357
H 4.284 3.343 1.381
H -2.500 -2.997 1.523
H 2.444 -4.581 1.085
N 1.144 -3.534 0.251
H -3.710 -2.901 0.252
H -1.152 -1.620 2.592
O 1.508 -4.715 0.918
C -0.091 -3.544 -0.049
C 2.694 1.519 -1.858

CS(=O)(=O)[C@]1(C(=O)C/C(=N/c2nnns2)c2nnon2)CCNC1, C10H12N8O4S2

Frequencies (harmonic, cm-1): 20, 24, 44, 45, 53, 70, 76, 83, 86, 122, 146, 167, 173, 190, 204, 215, 241, 274, 290, 306, 307, 332, 371, 386, 433, 460, 492, 506, 518, 543, 565, 588, 610, 610, 620, 630, 663, 675, 692, 717, 745, 768, 779, 804, 825, 881, 893, 927, 953, 966, 970, 977, 984, 998, 1036, 1041, 1058, 1062, 1067, 1083, 1110, 1137, 1162, 1167, 1180, 1217, 1241, 1255, 1267, 1296, 1303, 1307, 1322, 1326, 1356, 1358, 1361, 1400, 1441, 1448, 1454, 1463, 1476, 1489, 1502, 1532, 1548, 1551, 1722, 1760, 3008, 3014, 3066, 3082, 3087, 3105, 3135, 3145, 3155, 3170, 3188, 3547
Zero-point energy: 6.894 eV
Entropy at 298.15 K (vibrations below 60 cm^-1 counted as 60): 652.1 J/(mol K)
Rotational constants (GHz): 0.335, 0.174, 0.152

36
C10H12N8O4S2
N -2.629 -0.286 -2.524
H 2.668 0.613 0.291
H 1.749 -0.762 -0.358
O -1.316 -0.370 2.128
O -0.480 1.411 -0.875
C 2.462 -0.183 2.812
C 1.259 0.763 2.618
H 3.385 0.403 2.863
N 0.109 -1.449 -1.935
O -4.246 -0.508 -1.125
C -2.203 -0.917 -1.368
S 0.195 1.876 0.310
C -0.830 -1.368 -1.079
O 1.318 2.756 0.181
C -0.064 -1.121 -3.270
H 2.380 -0.776 3.720
S 0.417 0.361 -3.951
N -3.843 -0.035 -2.392
C 0.733 0.414 1.210
H 0.478 0.623 3.360
N -3.180 -1.052 -0.518
N -0.475 -1.407 -5.401
H -1.355 -2.370 0.730
C 1.969 -0.193 0.541
H 1.588 1.800 2.642
C -0.460 -0.556 1.296
H 3.320 -1.470 1.433
H 0.392 -2.297 0.380
N 2.421 -1.052 1.630
C -1.002 2.649 1.348
N -0.025 -0.217 -5.472
H -1.345 3.510 0.778
N -0.506 -1.967 -4.165
H -1.816 1.958 1.543
H -0.525 2.969 2.270
C -0.547 -1.750 0.349